Conformers of CC(=O)N/C=C\C(=O)OCc1ccc(F)cc1 (calculated, isolated molecules, atoms numbered as in the SMILES, hydrogens last, ±0.4 kJ/mol):

| conformer | shape | ΔE (kJ/mol) |
| --- | --- | --- |
| 1 | C1-C2-N4-C5 178°; C2-N4-C5-C6 -179°; C5-C6-C7-O8 -2°; C6-C7-O9-C10 -179°; C7-O9-C10-C11 82°; hydrogen bond N4-H···O8 1.96 Å | 0.0 |
| 2 | C1-C2-N4-C5 177°; C2-N4-C5-C6 180°; C5-C6-C7-O8 0°; C6-C7-O9-C10 -178°; C7-O9-C10-C11 81°; hydrogen bond N4-H···O8 1.96 Å | 0.3 |
| 3 | C1-C2-N4-C5 -178°; C2-N4-C5-C6 180°; C5-C6-C7-O8 0°; C6-C7-O9-C10 180°; C7-O9-C10-C11 180°; hydrogen bond N4-H···O8 1.96 Å | 2.9 |
| 4 | C1-C2-N4-C5 -178°; C2-N4-C5-C6 180°; C5-C6-C7-O8 -180°; C6-C7-O9-C10 -179°; C7-O9-C10-C11 180° | 12.5 |